**Conformers (computed, gas phase, atoms numbered as in the SMILES, hydrogens last, from a machine-learned potential, ±0.1 kcal/mol)**

CP(C)[C@@H]1NC[C@H]2NCCC[C@H]12

conformer: shape | energy above the lowest (kcal/mol)
1: C1-P2-C4-N5 -161°; C6 on C7 equatorial; C4 on C12 equatorial | 0.00
2: C1-P2-C4-N5 -54°; C6 on C7 equatorial; C4 on C12 equatorial | 0.13
3: C1-P2-C4-N5 -59°; C6 on C7 equatorial; C4 on C12 equatorial | 0.37
4: C1-P2-C4-N5 48°; C6 on C7 equatorial; C4 on C12 equatorial | 1.31
5: C1-P2-C4-N5 71°; C6 on C7 equatorial; C4 on C12 equatorial | 3.90

CC(=O)CC#CCC(F)F

1: C1-C2-C4-C5 50°; C6-C7-C8-F9 -64° | 0.00
2: C1-C2-C4-C5 38°; C6-C7-C8-F9 -176° | 0.24
3: C1-C2-C4-C5 -50°; C6-C7-C8-F9 -66° | 0.27
4: C1-C2-C4-C5 -54°; C6-C7-C8-F9 -67° | 0.52
5: C1-C2-C4-C5 36°; C6-C7-C8-F9 58° | 0.61

N#CCC/N=C/C(F)F

1: C2-C3-C4-N5 -67°; C3-C4-N5-C6 117°; N5-C6-C7-F8 -117° | 0.00
2: C2-C3-C4-N5 -180°; C3-C4-N5-C6 -180°; N5-C6-C7-F8 -122° | 1.47
3: C2-C3-C4-N5 65°; C3-C4-N5-C6 -111°; N5-C6-C7-F8 22° | 1.74
4: C2-C3-C4-N5 -68°; C3-C4-N5-C6 110°; N5-C6-C7-F8 139° | 2.64